Vibrations (computed, gas phase, harmonic)

CC(=O)Nc1ccc(C(F)(F)F)nc1, C8H7F3N2O:

Vibrational wavenumbers, cm⁻¹: 25, 31, 45, 58, 122, 122, 206, 249, 261, 339, 412, 415, 421, 426, 517, 527, 570, 584, 598, 623, 649, 703, 785, 785, 865, 879, 927, 968, 1005, 1020, 1042, 1058, 1116, 1151, 1202, 1207, 1248, 1260, 1329, 1334, 1380, 1402, 1412, 1478, 1498, 1526, 1569, 1635, 1646, 1769, 3057, 3134, 3144, 3165, 3228, 3261, 3635
Zero-point energy: 389 kJ/mol
Entropy at 298.15 K (vibrations below 60 cm^-1 counted as 60): 474.8 J/(mol K)
Rotational constants (GHz): 2.260, 0.288, 0.268

CC(=O)Nc1ccc(C2CC2)cn1, C10H12N2O:

Vibrational wavenumbers, cm⁻¹: 28, 46, 54, 82, 118, 141, 210, 259, 289, 352, 411, 420, 452, 536, 547, 583, 621, 650, 656, 753, 772, 799, 830, 867, 868, 916, 926, 958, 988, 998, 1022, 1042, 1053, 1058, 1071, 1076, 1133, 1153, 1204, 1206, 1243, 1253, 1282, 1312, 1336, 1389, 1405, 1443, 1477, 1478, 1496, 1507, 1524, 1560, 1628, 1655, 1757, 3057, 3134, 3144, 3147, 3161, 3163, 3169, 3177, 3230, 3244, 3255, 3626
Zero-point energy: 541 kJ/mol
Entropy at 298.15 K (vibrations below 60 cm^-1 counted as 60): 461.4 J/(mol K)
Rotational constants (GHz): 2.744, 0.352, 0.321

CC(=O)Nc1ccc(C=O)nc1, C8H8N2O2:

Vibrational wavenumbers, cm⁻¹: 24, 44, 58, 115, 132, 188, 226, 302, 341, 356, 428, 476, 518, 534, 584, 615, 648, 686, 749, 823, 872, 877, 922, 968, 1010, 1016, 1026, 1041, 1058, 1138, 1233, 1257, 1283, 1318, 1340, 1390, 1402, 1411, 1478, 1497, 1518, 1565, 1626, 1633, 1759, 1773, 2974, 3054, 3128, 3140, 3172, 3212, 3259, 3629
Zero-point energy: 400 kJ/mol
Entropy at 298.15 K (vibrations below 60 cm^-1 counted as 60): 441.3 J/(mol K)
Rotational constants (GHz): 3.276, 0.431, 0.382

CC(=O)Nc1ccc(CN)cn1, C8H11N3O:

Vibrational wavenumbers, cm⁻¹: 28, 43, 52, 75, 127, 159, 233, 252, 313, 334, 378, 419, 449, 516, 562, 590, 630, 651, 671, 769, 788, 845, 871, 879, 952, 986, 1002, 1011, 1022, 1041, 1058, 1072, 1146, 1178, 1244, 1250, 1275, 1298, 1321, 1332, 1404, 1413, 1442, 1478, 1496, 1511, 1518, 1559, 1629, 1652, 1661, 1761, 2994, 3057, 3059, 3134, 3159, 3164, 3199, 3257, 3503, 3594, 3627
Zero-point energy: 497 kJ/mol
Entropy at 298.15 K (vibrations below 60 cm^-1 counted as 60): 454.8 J/(mol K)
Rotational constants (GHz): 3.049, 0.422, 0.379